Geometry and vibrations of CC(=O)/N=C/C=C/C(F)F, C6H7F2NO (computed, isolated molecules, Å, at the energy minimum)

Frequencies (harmonic, cm-1): 37, 66, 80, 96, 118, 182, 193, 257, 316, 367, 452, 522, 546, 606, 645, 705, 852, 879, 992, 999, 1006, 1019, 1066, 1099, 1173, 1201, 1243, 1269, 1316, 1379, 1395, 1408, 1420, 1475, 1483, 1664, 1714, 1770, 3057, 3063, 3086, 3129, 3176, 3179, 3208
Zero-point energy: 78.5 kcal/mol
Entropy at 298.15 K (vibrations below 60 cm^-1 counted as 60): 433.0 J/(mol K)
Rotational constants (GHz): 4.414, 0.406, 0.393

17
CC(=O)/N=C/C=C/C(F)F C6H7F2NO
C 1.4474 -0.2622 -3.3268
C 0.6958 0.6162 -2.3733
O 0.0192 1.5607 -2.7041
N 0.9068 0.2714 -1.0093
C -0.1343 0.2890 -0.2702
C -0.0479 -0.0017 1.1520
C -1.1360 0.0150 1.9258
C -1.1094 -0.2615 3.3911
F 0.1036 -0.7166 3.7829
F -2.0230 -1.2267 3.6843
H 1.1676 -0.0248 -4.3473
H 2.5153 -0.1033 -3.1844
H 1.2472 -1.3094 -3.1062
H -1.1185 0.5235 -0.6835
H 0.9284 -0.2304 1.5553
H -2.1115 0.2484 1.5169
H -1.3505 0.6123 3.9968